**Geometry, calculated (gas phase, Å, at the energy minimum)**

**C/N=C(/CC#N)c1ccc(F)cc1, C10H9FN2**

Rotational constants (GHz): 1.194, 0.543, 0.419

22
C/N=C(/CC#N)c1ccc(F)cc1 C10H9FN2
H -1.46 0.93 2.23
F -1.69 -1.63 -3.52
H 0.00 1.78 -1.16
H -0.46 -2.02 0.76
H -0.02 1.67 2.94
H 2.12 -0.96 0.05
C -0.30 0.74 -1.19
C -0.52 1.43 2.01
C 0.38 0.49 1.22
C -0.56 -1.40 -0.11
H -1.40 -2.97 -1.34
C -0.81 0.21 -2.37
H -0.91 0.81 -3.26
C -0.81 2.66 1.28
C -1.19 -1.12 -2.39
H 2.54 -1.58 1.67
C 2.43 -0.68 1.06
C -1.08 -1.94 -1.28
N -1.02 3.63 0.69
H 3.40 -0.20 1.03
C -0.16 -0.06 -0.06
N 1.51 0.21 1.74

**C/N=C(\CC#N)c1ccc(F)cc1, C10H9FN2**

Rotational constants (GHz): 1.582, 0.448, 0.365

22
C/N=C(\CC#N)c1ccc(F)cc1 C10H9FN2
C 0.14 0.65 -2.81
H 2.38 0.13 0.30
C -0.41 0.26 -1.60
C -0.09 -0.48 3.18
N 0.48 -0.13 1.90
C 2.33 0.66 -1.78
H -0.15 -1.57 3.30
H -0.47 0.82 -3.68
C 1.51 0.84 -2.88
F 2.05 1.21 -4.04
C 0.39 0.07 -0.47
H -1.09 -0.06 3.32
H 0.55 -0.10 3.97
C 1.77 0.28 -0.58
H -1.67 -1.66 1.65
H 3.40 0.81 -1.88
C -0.19 -0.32 0.84
C -2.64 0.05 0.97
H -1.75 -1.50 -0.09
N -3.46 0.86 1.08
C -1.59 -0.95 0.83
H -1.49 0.13 -1.54

**C/N=C(/CC#N)c1ccco1, C8H8N2O**

Rotational constants (GHz): 1.309, 1.129, 0.682

19
C/N=C(/CC#N)c1ccco1 C8H8N2O
C 0.58 1.48 -0.42
C 0.38 0.14 -0.23
C -1.32 -2.22 -1.12
H 0.30 -2.62 0.12
C 1.53 1.60 -1.48
H 1.93 2.51 -1.90
C -0.93 1.02 2.20
H -1.28 1.04 3.23
O 1.15 -0.56 -1.12
H -1.27 -2.61 0.93
H -1.54 1.71 1.62
N -1.84 -2.28 -2.15
H 2.49 -0.07 -2.60
H 0.11 2.28 0.11
C -0.66 -2.12 0.18
N -1.08 -0.33 1.69
H 0.11 1.36 2.17
C 1.84 0.34 -1.86
C -0.48 -0.68 0.62